**Conformers, computed (isolated molecules, atoms numbered as in the SMILES, hydrogens last, ±0.4 kJ/mol)**

CC(C)C[C@@H](F)c1cccs1:

conformer	shape	energy above the lowest (kJ/mol)
1	C1-C2-C4-C5 176°; C2-C4-C5-F6 180°; C4-C5-C7-C8 124°	0.0
2	C1-C2-C4-C5 59°; C2-C4-C5-F6 55°; C4-C5-C7-C8 130°	1.2
3	C1-C2-C4-C5 73°; C2-C4-C5-F6 165°; C4-C5-C7-C8 129°	5.4
4	C1-C2-C4-C5 165°; C2-C4-C5-F6 68°; C4-C5-C7-C8 123°	5.9
5	C1-C2-C4-C5 66°; C2-C4-C5-F6 -72°; C4-C5-C7-C8 73°	7.7

O=C(CF)B(O)O:

conformer	shape	energy above the lowest (kJ/mol)
1	O1-C2-C3-F4 1°; O1-C2-B5-O6 -179°; C2-B5-O6-H10 180°; C2-B5-O7-H11 0°	0.0
2	O1-C2-C3-F4 -143°; O1-C2-B5-O6 -166°; C2-B5-O6-H10 177°; C2-B5-O7-H11 -1°; hydrogen bond O7-H···O1 2.30 Å	5.4
3	O1-C2-C3-F4 1°; O1-C2-B5-O6 -178°; C2-B5-O6-H10 0°; C2-B5-O7-H11 0°; hydrogen bond O7-H···O1 2.26 Å	18.3

O=C(CF)C(=O)CCCO:

conformer	shape	energy above the lowest (kJ/mol)
1	O1-C2-C3-F4 -7°; O1-C2-C5-O6 -163°; C2-C5-C7-C8 92°; C5-C7-C8-C9 -62°; C7-C8-C9-O10 69°	0.0
2	O1-C2-C3-F4 -3°; O1-C2-C5-O6 -156°; C2-C5-C7-C8 57°; C5-C7-C8-C9 57°; C7-C8-C9-O10 -66°	2.0
3	O1-C2-C3-F4 -1°; O1-C2-C5-O6 173°; C2-C5-C7-C8 -148°; C5-C7-C8-C9 75°; C7-C8-C9-O10 -52°	5.1
4	O1-C2-C3-F4 0°; O1-C2-C5-O6 -179°; C2-C5-C7-C8 -178°; C5-C7-C8-C9 -177°; C7-C8-C9-O10 60°	9.7
5	O1-C2-C3-F4 0°; O1-C2-C5-O6 178°; C2-C5-C7-C8 81°; C5-C7-C8-C9 179°; C7-C8-C9-O10 -58°	12.3

CN(C)CCCCl:

conformer	shape	energy above the lowest (kJ/mol)
1	C1-N2-C4-C5 165°; N2-C4-C5-C6 -57°; C4-C5-C6-Cl7 -66°	0.0
2	C1-N2-C4-C5 -171°; N2-C4-C5-C6 55°; C4-C5-C6-Cl7 177°	1.4
3	C1-N2-C4-C5 167°; N2-C4-C5-C6 -180°; C4-C5-C6-Cl7 65°	4.7
4	C1-N2-C4-C5 171°; N2-C4-C5-C6 -173°; C4-C5-C6-Cl7 -179°	6.2
5	C1-N2-C4-C5 63°; N2-C4-C5-C6 -178°; C4-C5-C6-Cl7 -66°	10.0

CC(=O)/C=C\OCc1ccc([N+](=O)[O-])cc1:

conformer	shape	energy above the lowest (kJ/mol)
1	C1-C2-C4-C5 0°; C4-C5-O6-C7 175°; C5-O6-C7-C8 -73°; O6-C7-C8-C9 -23°; C10-C11-N12-O13 -1°	0.0
2	C1-C2-C4-C5 -2°; C4-C5-O6-C7 170°; C5-O6-C7-C8 -72°; O6-C7-C8-C9 150°; C10-C11-N12-O13 -180°	0.2
3	C1-C2-C4-C5 -1°; C4-C5-O6-C7 -178°; C5-O6-C7-C8 67°; O6-C7-C8-C9 42°; C10-C11-N12-O13 2°	0.6
4	C1-C2-C4-C5 -1°; C4-C5-O6-C7 -175°; C5-O6-C7-C8 -179°; O6-C7-C8-C9 -143°; C10-C11-N12-O13 -180°	2.4
5	C1-C2-C4-C5 0°; C4-C5-O6-C7 -177°; C5-O6-C7-C8 -177°; O6-C7-C8-C9 93°; C10-C11-N12-O13 -180°	3.3

COc1cccc(/C=C/CC=O)c1:

conformer	shape	energy above the lowest (kJ/mol)
1	C1-O2-C3-C4 180°; C6-C7-C8-C9 164°; C8-C9-C10-C11 -130°; C9-C10-C11-O12 -5°	0.0
2	C1-O2-C3-C4 179°; C6-C7-C8-C9 -168°; C8-C9-C10-C11 109°; C9-C10-C11-O12 115°	0.3
3	C1-O2-C3-C4 0°; C6-C7-C8-C9 -5°; C8-C9-C10-C11 108°; C9-C10-C11-O12 117°	0.9
4	C1-O2-C3-C4 0°; C6-C7-C8-C9 20°; C8-C9-C10-C11 132°; C9-C10-C11-O12 5°	1.4
5	C1-O2-C3-C4 -180°; C6-C7-C8-C9 6°; C8-C9-C10-C11 -129°; C9-C10-C11-O12 -4°	2.4